Calculated conformers (isolated molecules, atoms numbered as in the SMILES, hydrogens last, ±0.1 kcal/mol):

C=C[C@@H](OC(=O)CF)C(=O)O:

| conformer | shape | relative energy (kcal/mol) |
| --- | --- | --- |
| 1 | C1-C2-C3-O4 -3°; C2-C3-O4-C5 -168°; C3-O4-C5-O6 4°; O4-C5-C7-F8 -13°; C2-C3-C9-O10 -112° | 0.00 |
| 2 | C1-C2-C3-O4 -3°; C2-C3-O4-C5 -169°; C3-O4-C5-O6 7°; O4-C5-C7-F8 -174°; C2-C3-C9-O10 -111° | 0.01 |
| 3 | C1-C2-C3-O4 128°; C2-C3-O4-C5 -174°; C3-O4-C5-O6 6°; O4-C5-C7-F8 -173°; C2-C3-C9-O10 -96° | 0.20 |
| 4 | C1-C2-C3-O4 130°; C2-C3-O4-C5 -174°; C3-O4-C5-O6 3°; O4-C5-C7-F8 -9°; C2-C3-C9-O10 -96° | 0.54 |
| 5 | C1-C2-C3-O4 2°; C2-C3-O4-C5 -168°; C3-O4-C5-O6 3°; O4-C5-C7-F8 -176°; C2-C3-C9-O10 69° | 0.85 |

18
C=C[C@@H](OC(=O)CF)C(=O)O conformer 1, 0.00 kcal/mol
C -0.43 2.55 -0.33
C -0.95 1.49 -0.94
C -0.48 0.08 -0.71
O 0.62 0.10 0.18
C 1.29 -1.06 0.27
O 1.06 -2.04 -0.40
C 2.37 -1.04 1.32
F 2.64 0.23 1.77
C -1.59 -0.77 -0.12
O -1.61 -1.22 0.99
O -2.57 -0.93 -1.02
H -0.82 3.54 -0.54
H 0.38 2.46 0.38
H -1.76 1.58 -1.64
H -0.18 -0.38 -1.66
H 3.27 -1.47 0.90
H 2.03 -1.64 2.16
H -3.26 -1.47 -0.60

18
C=C[C@@H](OC(=O)CF)C(=O)O conformer 2, 0.01 kcal/mol
C -0.17 -2.61 -0.31
C -0.45 -1.60 -1.13
C -0.43 -0.15 -0.73
O -0.14 -0.04 0.65
C -0.33 1.20 1.17
O -0.82 2.11 0.58
C 0.18 1.21 2.59
F -0.12 2.40 3.18
C 0.63 0.60 -1.52
O 1.64 1.05 -1.06
O 0.27 0.68 -2.81
H 0.09 -2.44 0.73
H -0.20 -3.62 -0.67
H -0.70 -1.77 -2.16
H -1.40 0.32 -0.95
H -0.27 0.40 3.15
H 1.26 1.08 2.56
H 0.98 1.16 -3.27

18
C=C[C@@H](OC(=O)CF)C(=O)O conformer 3, 0.20 kcal/mol
C -2.14 1.93 -0.82
C -1.35 0.88 -1.01
C -0.19 0.57 -0.12
O -0.31 -0.79 0.28
C 0.61 -1.18 1.19
O 1.40 -0.46 1.71
C 0.47 -2.67 1.42
F 1.28 -3.07 2.44
C 1.12 0.74 -0.89
O 1.73 -0.16 -1.41
O 1.48 2.03 -0.93
H -2.96 2.15 -1.49
H -1.99 2.60 0.02
H -1.49 0.21 -1.85
H -0.16 1.23 0.75
H 0.76 -3.18 0.50
H -0.56 -2.91 1.66
H 2.30 2.07 -1.45

18
C=C[C@@H](OC(=O)CF)C(=O)O conformer 4, 0.54 kcal/mol
C 1.31 -1.13 2.44
C 0.69 -0.17 1.76
C 0.49 -0.23 0.28
O -0.90 0.03 0.04
C -1.26 -0.12 -1.24
O -0.53 -0.51 -2.12
C -2.70 0.26 -1.50
F -3.41 0.50 -0.35
C 1.32 0.83 -0.42
O 0.92 1.91 -0.75
O 2.59 0.41 -0.57
H 1.47 -1.04 3.51
H 1.68 -2.02 1.95
H 0.32 0.73 2.25
H 0.76 -1.21 -0.12
H -2.69 1.17 -2.11
H -3.17 -0.54 -2.06
H 3.07 1.13 -0.99

O=C(NCc1ncoc1B(O)O)N[C@@H]1CCc2n[nH]nc2C1:

| conformer | shape | relative energy (kcal/mol) |
| --- | --- | --- |
| 1 | O1-C2-N3-C4 14°; C2-N3-C4-C5 77°; N3-C4-C5-N6 73°; O8-C9-B10-O11 -158°; C9-B10-O11-H27 15°; hydrogen bond O11-H···O1 1.77 Å | 0.00 |
| 2 | O1-C2-N3-C4 15°; C2-N3-C4-C5 78°; N3-C4-C5-N6 71°; O8-C9-B10-O11 -156°; C9-B10-O11-H27 14°; hydrogen bond O11-H···O1 1.74 Å | 0.87 |
| 3 | O1-C2-N3-C4 -9°; C2-N3-C4-C5 155°; N3-C4-C5-N6 -66°; O8-C9-B10-O11 -1°; C9-B10-O11-H27 0° | 4.54 |
| 4 | O1-C2-N3-C4 19°; C2-N3-C4-C5 88°; N3-C4-C5-N6 44°; O8-C9-B10-O11 -7°; C9-B10-O11-H27 180° | 8.16 |
| 5 | O1-C2-N3-C4 -11°; C2-N3-C4-C5 164°; N3-C4-C5-N6 -91°; O8-C9-B10-O11 -8°; C9-B10-O11-H27 179° | 8.75 |

NC(=O)/C=C/Cl:

| conformer | shape | relative energy (kcal/mol) |
| --- | --- | --- |
| 1 | H7-N1-C2-O3 -179°; N1-C2-C4-C5 179° | 0.00 |
| 2 | H7-N1-C2-O3 -9°; N1-C2-C4-C5 26° | 1.79 |

10
NC(=O)/C=C/Cl conformer 1, 0.00 kcal/mol
N -1.85 -0.21 -0.06
C -0.57 -0.57 0.20
O -0.28 -1.65 0.68
C 0.45 0.46 -0.16
C 1.73 0.20 0.07
Cl 2.99 1.30 -0.29
H -2.08 0.67 -0.48
H -2.58 -0.86 0.14
H 0.14 1.40 -0.59
H 2.05 -0.74 0.50

10
NC(=O)/C=C/Cl conformer 2, 1.79 kcal/mol
N -1.30 -0.83 -0.31
C -0.79 -0.06 0.71
O -1.44 0.26 1.68
C 0.61 0.41 0.54
C 1.19 0.57 -0.65
Cl 2.79 1.18 -0.83
H -2.21 -1.22 -0.13
H -0.67 -1.36 -0.88
H 1.12 0.69 1.45
H 0.70 0.36 -1.59

NC(=O)/C=C\Cl:

| conformer | shape | relative energy (kcal/mol) |
| --- | --- | --- |
| 1 | H7-N1-C2-O3 -179°; N1-C2-C4-C5 -1° | 0.00 |
| 2 | H7-N1-C2-O3 -3°; N1-C2-C4-C5 180° | 2.20 |

10
NC(=O)/C=C\Cl conformer 1, 0.00 kcal/mol
N 1.48 0.06 0.50
C 0.70 0.68 -0.43
O 1.13 1.55 -1.16
C -0.73 0.28 -0.55
C -1.47 -0.63 0.09
Cl -0.95 -1.70 1.34
H 1.13 -0.66 1.10
H 2.44 0.34 0.55
H -1.24 0.85 -1.31
H -2.51 -0.77 -0.15

10
NC(=O)/C=C\Cl conformer 2, 2.20 kcal/mol
N -0.77 -0.26 -1.66
C -0.74 0.03 -0.33
O -1.74 0.32 0.29
C 0.62 -0.02 0.25
C 0.95 0.22 1.52
Cl -0.11 0.66 2.78
H -1.67 -0.28 -2.12
H 0.04 -0.54 -2.17
H 1.44 -0.29 -0.41
H 1.98 0.15 1.84